# Calculated proton affinities of CC(=O)NC(F)CCO (isolated molecules, 298.15 K, ±2 kJ/mol)

ion formed: atom | proton affinity (kJ/mol)
CC(=[OH+])NC(F)CCO: O | 898.7